**Calculated geometry of O=C(Oc1ccnnc1)[C@H]1C[C@@H]2C[C@@H]21, C10H10N2O2 (gas phase, Å, at the energy minimum)**

Rotational constants (GHz): 2.632, 0.317, 0.296

24
O=C(Oc1ccnnc1)[C@H]1C[C@@H]2C[C@@H]21 C10H10N2O2
O -1.52 -0.16 0.04
C -0.36 -0.08 -0.25
O 0.38 1.07 -0.13
C -0.19 2.22 0.36
C -1.46 2.66 0.10
C -1.79 3.91 0.65
N -0.96 4.66 1.37
N 0.27 4.21 1.61
C 0.65 3.04 1.12
C 0.51 -1.18 -0.75
C 1.25 -1.88 0.44
C 0.51 -3.17 0.11
C 0.79 -3.55 -1.32
C -0.22 -2.48 -1.04
H -2.18 2.10 -0.48
H -2.77 4.33 0.50
H 1.66 2.73 1.34
H 1.16 -0.80 -1.54
H 2.34 -1.91 0.38
H 0.95 -1.46 1.40
H 0.12 -3.88 0.82
H 1.74 -3.30 -1.77
H 0.37 -4.50 -1.63
H -1.26 -2.56 -1.33